# Conformers, calculated (gas phase, atoms numbered as in the SMILES, hydrogens last, machine-learned potential, ±0.4 kJ/mol)

## CO[C@@H]1CC[C@@]2(Cl)[C@H]1CNC[C@]2(CNc1ncn[nH]1)OC

conformer	shape	ΔE (kJ/mol)
1	C1-O2-C3-C4 -75°; C11-C12-C13-N14 -62°; C12-C13-N14-C15 95°; C13-N14-C15-N16 11°; C11-C12-O20-C21 -19°; C5 on C6 equatorial; Cl7 on C6 axial; C3 on C8 equatorial; C13 on C12 axial; O20 on C12 equatorial; hydrogen bond N10-H···N16 2.29 Å	0.0
2	C1-O2-C3-C4 -75°; C11-C12-C13-N14 59°; C12-C13-N14-C15 -175°; C13-N14-C15-N16 163°; C11-C12-O20-C21 -172°; C5 on C6 equatorial; Cl7 on C6 axial; C3 on C8 equatorial; C13 on C12 axial; O20 on C12 equatorial; hydrogen bond N14-H···N10 2.09 Å	9.2
3	C1-O2-C3-C4 -151°; C11-C12-C13-N14 -60°; C12-C13-N14-C15 -176°; C13-N14-C15-N16 -13°; C11-C12-O20-C21 -171°; C5 on C6 equatorial; Cl7 on C6 axial; C3 on C8 equatorial; C13 on C12 axial; O20 on C12 equatorial	11.1
4	C1-O2-C3-C4 -153°; C11-C12-C13-N14 56°; C12-C13-N14-C15 -171°; C13-N14-C15-N16 -12°; C11-C12-O20-C21 41°; C5 on C6 equatorial; Cl7 on C6 axial; C3 on C8 equatorial; C13 on C12 axial; O20 on C12 equatorial; hydrogen bond N14-H···N10 2.05 Å	15.2
5	C1-O2-C3-C4 -177°; C11-C12-C13-N14 90°; C12-C13-N14-C15 -103°; C13-N14-C15-N16 -133°; C11-C12-O20-C21 53°; C5 on C6 equatorial; Cl7 on C6 axial; C3 on C8 equatorial; C13 on C12 axial; O20 on C12 equatorial; hydrogen bond N19-H···N10 1.86 Å	16.8

## CO[C@@H]1CC[C@@]2(Cl)CC[C@@H](C(=O)c3cn[nH]n3)[C@]12O

conformer	shape	ΔE (kJ/mol)
1	C1-O2-C3-C4 -75°; C9-C10-C11-O12 109°; C10-C11-C13-C14 176°; C10-C18-O19-H35 -57°; hydrogen bond O19-H···O12 1.93 Å	0.0
2	C1-O2-C3-C4 -159°; C9-C10-C11-O12 110°; C10-C11-C13-C14 177°; C10-C18-O19-H35 -58°; hydrogen bond O19-H···O12 1.93 Å	1.1